Enthalpies of isomers of C15H20O4S, calculated (isolated molecules, 298.15 K, from a machine-learned potential, ±0.013 eV):

isomer                                       enthalpy above the lowest of these (eV)
CC[C@@H]1CCC[C@@H]1S(=O)(=O)c1ccccc1C(=O)OC  0.155
CC[C@@H]1CCC[C@H]1S(=O)(=O)c1ccccc1C(=O)OC   0.000